Conformers (calculated, isolated molecules, atoms numbered as in the SMILES, hydrogens last, ±0.1 kcal/mol):

CP(C)[C@@H]1C[C@@H](Cl)C[C@@H](NO)O1:

| conformer | shape | relative energy (kcal/mol) |
| --- | --- | --- |
| 1 | C1-P2-C4-C5 -79°; C8-C9-N10-O11 -164°; C9-N10-O11-H27 -109°; P2 on C4 axial; Cl7 on C6 equatorial; N10 on C9 equatorial | 0.00 |
| 2 | C1-P2-C4-C5 178°; C8-C9-N10-O11 -58°; C9-N10-O11-H27 114°; P2 on C4 equatorial; Cl7 on C6 axial; N10 on C9 axial | 0.09 |
| 3 | C1-P2-C4-C5 48°; C8-C9-N10-O11 178°; C9-N10-O11-H27 -43°; P2 on C4 equatorial; Cl7 on C6 axial; N10 on C9 axial; hydrogen bond O11-H···O12 2.17 Å | 0.89 |
| 4 | C1-P2-C4-C5 178°; C8-C9-N10-O11 67°; C9-N10-O11-H27 -129° | 1.05 |
| 5 | C1-P2-C4-C5 -74°; C8-C9-N10-O11 -81°; C9-N10-O11-H27 126°; P2 on C4 axial; Cl7 on C6 equatorial; N10 on C9 equatorial | 1.27 |

CP(C)[C@@H]1C[C@@H](Cl)C[C@H](NO)O1:

| conformer | shape | relative energy (kcal/mol) |
| --- | --- | --- |
| 1 | C1-P2-C4-C5 76°; C8-C9-N10-O11 -62°; C9-N10-O11-H27 127°; P2 on C4 equatorial; Cl7 on C6 axial; N10 on C9 equatorial | 0.00 |
| 2 | C1-P2-C4-C5 -173°; C8-C9-N10-O11 175°; C9-N10-O11-H27 -124°; P2 on C4 equatorial; Cl7 on C6 axial; N10 on C9 equatorial | 0.64 |
| 3 | C1-P2-C4-C5 76°; C8-C9-N10-O11 162°; C9-N10-O11-H27 110°; P2 on C4 equatorial; Cl7 on C6 axial; N10 on C9 equatorial | 1.01 |
| 4 | C1-P2-C4-C5 -174°; C8-C9-N10-O11 -60°; C9-N10-O11-H27 127°; P2 on C4 equatorial; Cl7 on C6 axial; N10 on C9 equatorial | 1.22 |
| 5 | C1-P2-C4-C5 -55°; C8-C9-N10-O11 -180°; C9-N10-O11-H27 47°; P2 on C4 equatorial; Cl7 on C6 axial; N10 on C9 equatorial; hydrogen bond O11-H···O12 2.19 Å | 1.90 |

NCC(=O)NCc1ccccc1:

| conformer | shape | relative energy (kcal/mol) |
| --- | --- | --- |
| 1 | H13-N1-C2-C3 -156°; N1-C2-C3-O4 -168°; C2-C3-N5-C6 174°; C3-N5-C6-C7 -90°; N5-C6-C7-C8 -106° | 0.00 |
| 2 | H13-N1-C2-C3 -155°; N1-C2-C3-O4 -165°; C2-C3-N5-C6 -177°; C3-N5-C6-C7 93°; N5-C6-C7-C8 109°; hydrogen bond N5-H···N1 2.16 Å | 0.01 |
| 3 | H13-N1-C2-C3 -86°; N1-C2-C3-O4 165°; C2-C3-N5-C6 179°; C3-N5-C6-C7 -94°; N5-C6-C7-C8 66°; hydrogen bond N5-H···N1 2.17 Å | 0.01 |
| 4 | H13-N1-C2-C3 -86°; N1-C2-C3-O4 167°; C2-C3-N5-C6 -178°; C3-N5-C6-C7 164°; N5-C6-C7-C8 -85° | 1.07 |

O=Cc1ccc(C(F)(F)F)cn1:

| conformer | shape | relative energy (kcal/mol) |
| --- | --- | --- |
| 1 | O1-C2-C3-C4 0°; C5-C6-C7-F8 22° | 0.00 |
| 2 | O1-C2-C3-C4 -180°; C5-C6-C7-F8 24° | 4.42 |

16
O=Cc1ccc(C(F)(F)F)cn1 conformer 1, 0.00 kcal/mol
O -0.451 2.106 3.239
C -0.066 2.279 2.108
C -0.033 1.196 1.084
C -0.456 -0.092 1.399
C -0.403 -1.060 0.409
C 0.066 -0.688 -0.845
C 0.185 -1.691 -1.955
F -0.603 -2.749 -1.754
F 1.439 -2.147 -2.067
F -0.145 -1.158 -3.134
C 0.465 0.628 -1.065
N 0.420 1.563 -0.119
H 0.292 3.254 1.745
H -0.813 -0.302 2.396
H -0.722 -2.074 0.597
H 0.826 0.935 -2.037

16
O=Cc1ccc(C(F)(F)F)cn1 conformer 2, 4.42 kcal/mol
O -1.280 -3.524 -1.242
C -0.461 -3.034 -0.510
C -0.278 -1.564 -0.306
C 0.714 -1.132 0.566
C 0.888 0.232 0.760
C 0.057 1.093 0.066
C 0.156 2.579 0.252
F 1.367 2.943 0.680
F -0.731 3.017 1.154
F -0.086 3.233 -0.886
C -0.913 0.565 -0.791
N -1.085 -0.736 -0.980
H 0.235 -3.661 0.077
H 1.335 -1.853 1.080
H 1.648 0.614 1.425
H -1.566 1.226 -1.345

CC(=O)[C@@H]1CCCN[C@@](/C(C)=N/c2conn2)([Si](C)(C)C)NC1:

| conformer | shape | relative energy (kcal/mol) |
| --- | --- | --- |
| 1 | C1-C2-C4-C5 -26°; N8-C9-C10-C11 -146°; C10-N12-C13-C14 58°; N8-C9-Si18-C19 85° | 0.00 |
| 2 | C1-C2-C4-C5 -149°; N8-C9-C10-C11 -149°; C10-N12-C13-C14 -157°; N8-C9-Si18-C19 -33° | 0.81 |
| 3 | C1-C2-C4-C5 -148°; N8-C9-C10-C11 -149°; C10-N12-C13-C14 150°; N8-C9-Si18-C19 -34° | 1.11 |
| 4 | C1-C2-C4-C5 -34°; N8-C9-C10-C11 28°; C10-N12-C13-C14 -52°; N8-C9-Si18-C19 48° | 1.53 |
| 5 | C1-C2-C4-C5 179°; N8-C9-C10-C11 44°; C10-N12-C13-C14 149°; N8-C9-Si18-C19 99° | 2.73 |

CC(=O)[C@@H]1CCCN[C@](/C(C)=N/c2conn2)([Si](C)(C)C)NC1:

| conformer | shape | relative energy (kcal/mol) |
| --- | --- | --- |
| 1 | C1-C2-C4-C5 45°; N8-C9-C10-C11 -29°; C10-N12-C13-C14 -164°; N8-C9-Si18-C19 -169° | 0.00 |
| 2 | C1-C2-C4-C5 44°; N8-C9-C10-C11 -29°; C10-N12-C13-C14 168°; N8-C9-Si18-C19 72° | 0.29 |
| 3 | C1-C2-C4-C5 78°; N8-C9-C10-C11 -28°; C10-N12-C13-C14 -168°; N8-C9-Si18-C19 71° | 0.51 |
| 4 | C1-C2-C4-C5 -133°; N8-C9-C10-C11 -33°; C10-N12-C13-C14 -169°; N8-C9-Si18-C19 -27° | 2.77 |
| 5 | C1-C2-C4-C5 79°; N8-C9-C10-C11 -33°; C10-N12-C13-C14 -171°; N8-C9-Si18-C19 88° | 3.37 |